Computed proton affinities of COCC=NC[N+](=O)[O-] (gas phase, 298.15 K, ±2 kJ/mol)

ion formed: atom | proton affinity (kJ/mol)
- COCC=[NH+]C[N+](=O)[O-]: N | 897.4